# Conformers of CCSc1cc(C(=O)N[C@@H]2CCCCO2)cs1, computed (gas phase, atoms numbered as in the SMILES, hydrogens last, machine-learned potential, ±0.4 kJ/mol)

conformer: shape | energy above the lowest (kJ/mol)
1: C1-C2-S3-C4 -64°; C2-S3-C4-C5 103°; C5-C6-C7-O8 -170°; C6-C7-N9-C10 -179°; C7-N9-C10-C11 -79°; N9 on C10 equatorial | 0.00
2: C1-C2-S3-C4 -65°; C2-S3-C4-C5 98°; C5-C6-C7-O8 -16°; C6-C7-N9-C10 -174°; C7-N9-C10-C11 -81°; N9 on C10 equatorial | 1.59
3: C1-C2-S3-C4 65°; C2-S3-C4-C5 -99°; C5-C6-C7-O8 17°; C6-C7-N9-C10 -179°; C7-N9-C10-C11 -85°; N9 on C10 equatorial | 1.63
4: C1-C2-S3-C4 64°; C2-S3-C4-C5 79°; C5-C6-C7-O8 -20°; C6-C7-N9-C10 -175°; C7-N9-C10-C11 -84°; N9 on C10 equatorial | 2.86
5: C1-C2-S3-C4 -180°; C2-S3-C4-C5 90°; C5-C6-C7-O8 14°; C6-C7-N9-C10 180°; C7-N9-C10-C11 -82°; N9 on C10 equatorial | 5.76